# Heats of reaction, computed (gas phase, 298.15 K, from a machine-learned potential, ±3 kJ/mol)

| reaction | type | ΔH (kJ/mol) |
| --- | --- | --- |
| CC(=O)C1CCN(c2ccccc2Cl)C(=O)C1 + hydrogen chloride, Cl ⇌ CC(=O)C1CCN(c2ccccc2)C(=O)C1 + chlorine, ClCl | reverse of the chlorination of the aromatic ring | 124 |
| CC(=O)C1CC(=O)N(c2ccccc2)C(Cl)C1 + hydrogen chloride, Cl ⇌ CC(=O)C1CCN(c2ccccc2)C(=O)C1 + chlorine, ClCl | reverse of the chlorination of a saturated carbon | 134 |
| CC1NCCC(Cl)CN1 + hydrogen chloride, Cl ⇌ CC1NCCCCN1 + chlorine, ClCl | reverse of the chlorination of a saturated carbon | 135 |
| CC1(Cl)NCCCCN1 + hydrogen chloride, Cl ⇌ CC1NCCCCN1 + chlorine, ClCl | reverse of the chlorination of a saturated carbon | 164 |